**Bond lengths and angles (computed, isolated molecules, atoms numbered as in the SMILES, hydrogens last)**

**C#Cc1cc(S)[nH]n1**

{"bond": "C1#C2", "length_angstrom": 1.206}
{"bond": "C2-C3", "length_angstrom": 1.423}
{"bond": "C3:C4", "length_angstrom": 1.411}
{"bond": "C4:C5", "length_angstrom": 1.377}
{"bond": "C5-S6", "length_angstrom": 1.749}
{"bond": "C5:N7", "length_angstrom": 1.357}
{"bond": "N7:N8", "length_angstrom": 1.334}
{"bond": "N8:C3", "length_angstrom": 1.339}

{"angle": "C1-C2-C3", "value_degrees": 177.8}
{"angle": "C2-C3-C4", "value_degrees": 127.3}
{"angle": "C2-C3-N8", "value_degrees": 121.1}
{"angle": "C4-C3-N8", "value_degrees": 111.5}
{"angle": "C3-C4-C5", "value_degrees": 104.6}
{"angle": "C4-C5-S6", "value_degrees": 131.9}
{"angle": "C4-C5-N7", "value_degrees": 106.0}
{"angle": "S6-C5-N7", "value_degrees": 122.0}
{"angle": "C5-N7-N8", "value_degrees": 113.6}
{"angle": "N7-N8-C3", "value_degrees": 104.2}

**C=C[C@H](C[C@@H](C=C)OC(C)=O)OC(C)=O**

{"bond": "C1=C2", "length_angstrom": 1.331}
{"bond": "C2-C3", "length_angstrom": 1.494}
{"bond": "C3-C4", "length_angstrom": 1.520}
{"bond": "C4-C5", "length_angstrom": 1.523}
{"bond": "C5-C6", "length_angstrom": 1.496}
{"bond": "C6=C7", "length_angstrom": 1.330}
{"bond": "C5-O8", "length_angstrom": 1.436}
{"bond": "O8-C9", "length_angstrom": 1.352}
{"bond": "C9-C10", "length_angstrom": 1.496}
{"bond": "C9=O11", "length_angstrom": 1.204}
{"bond": "C3-O12", "length_angstrom": 1.447}
{"bond": "O12-C13", "length_angstrom": 1.350}
{"bond": "C13-C14", "length_angstrom": 1.497}
{"bond": "C13=O15", "length_angstrom": 1.205}

{"angle": "C1-C2-C3", "value_degrees": 123.2}
{"angle": "C2-C3-C4", "value_degrees": 112.5}
{"angle": "C2-C3-O12", "value_degrees": 108.4}
{"angle": "C4-C3-O12", "value_degrees": 107.2}
{"angle": "C3-C4-C5", "value_degrees": 112.6}
{"angle": "C4-C5-C6", "value_degrees": 111.8}
{"angle": "C4-C5-O8", "value_degrees": 107.7}
{"angle": "C6-C5-O8", "value_degrees": 110.5}
{"angle": "C5-C6-C7", "value_degrees": 125.3}
{"angle": "C5-O8-C9", "value_degrees": 117.1}
{"angle": "O8-C9-C10", "value_degrees": 110.8}
{"angle": "O8-C9-O11", "value_degrees": 124.0}
{"angle": "C10-C9-O11", "value_degrees": 125.2}
{"angle": "C3-O12-C13", "value_degrees": 116.9}

**CSC[C@]12CC[C@H](Cl)[C@H]1[C@H](C)S[C@H](S/C(=N\O)NC(C)=O)[C@H]2N**

{"bond": "C1-S2", "length_angstrom": 1.803}
{"bond": "S2-C3", "length_angstrom": 1.810}
{"bond": "C3-C4", "length_angstrom": 1.540}
{"bond": "C4-C5", "length_angstrom": 1.548}
{"bond": "C5-C6", "length_angstrom": 1.525}
{"bond": "C6-C7", "length_angstrom": 1.518}
{"bond": "C7-Cl8", "length_angstrom": 1.805}
{"bond": "C7-C9", "length_angstrom": 1.541}
{"bond": "C9-C10", "length_angstrom": 1.526}
{"bond": "C10-C11", "length_angstrom": 1.523}
{"bond": "C10-S12", "length_angstrom": 1.816}
{"bond": "S12-C13", "length_angstrom": 1.812}
{"bond": "C13-S14", "length_angstrom": 1.823}
{"bond": "S14-C15", "length_angstrom": 1.771}
{"bond": "C15=N16", "length_angstrom": 1.284}
{"bond": "N16-O17", "length_angstrom": 1.403}
{"bond": "C15-N18", "length_angstrom": 1.387}
{"bond": "N18-C19", "length_angstrom": 1.389}
{"bond": "C19-C20", "length_angstrom": 1.502}
{"bond": "C19=O21", "length_angstrom": 1.212}
{"bond": "C13-C22", "length_angstrom": 1.539}
{"bond": "C22-N23", "length_angstrom": 1.472}
{"bond": "C9-C4", "length_angstrom": 1.569}
{"bond": "C22-C4", "length_angstrom": 1.544}

{"angle": "C1-S2-C3", "value_degrees": 102.9}
{"angle": "S2-C3-C4", "value_degrees": 118.8}
{"angle": "C3-C4-C5", "value_degrees": 110.7}
{"angle": "C3-C4-C9", "value_degrees": 107.0}
{"angle": "C3-C4-C22", "value_degrees": 110.6}
{"angle": "C5-C4-C9", "value_degrees": 104.1}
{"angle": "C5-C4-C22", "value_degrees": 109.9}
{"angle": "C9-C4-C22", "value_degrees": 114.2}
{"angle": "C4-C5-C6", "value_degrees": 105.8}
{"angle": "C5-C6-C7", "value_degrees": 103.0}
{"angle": "C6-C7-Cl8", "value_degrees": 109.7}
{"angle": "C6-C7-C9", "value_degrees": 106.0}
{"angle": "Cl8-C7-C9", "value_degrees": 109.9}
{"angle": "C7-C9-C10", "value_degrees": 111.9}